Computed conformers (gas phase, atoms numbered as in the SMILES, hydrogens last, machine-learned potential, ±0.4 kJ/mol):

C[C@H](c1cnnc(CO)n1)[C@H]1CNC[C@@H]2NCC[C@H]12:

| conformer | shape | energy above the lowest (kJ/mol) |
| --- | --- | --- |
| 1 | C1-C2-C3-C4 -65°; N6-C7-C8-O9 1°; C7-C8-O9-H27 -1°; C1-C2-C11-C12 -177°; C2 on C11 equatorial; N16 on C15 axial; C18 on C19 equatorial; hydrogen bond O9-H···N6 2.03 Å | 0.0 |
| 2 | C1-C2-C3-C4 -68°; N6-C7-C8-O9 1°; C7-C8-O9-H27 -2°; C1-C2-C11-C12 -177°; C2 on C11 equatorial; N16 on C15 axial; C18 on C19 equatorial; hydrogen bond O9-H···N6 2.02 Å | 1.6 |
| 3 | C1-C2-C3-C4 -6°; N6-C7-C8-O9 -176°; C7-C8-O9-H27 -7°; C1-C2-C11-C12 -75°; C2 on C11 equatorial; N16 on C15 axial; C18 on C19 equatorial; hydrogen bond O9-H···N10 2.04 Å | 2.1 |
| 4 | C1-C2-C3-C4 170°; N6-C7-C8-O9 173°; C7-C8-O9-H27 10°; C1-C2-C11-C12 -75°; C2 on C11 equatorial; N16 on C15 axial; C18 on C19 equatorial; hydrogen bond O9-H···N10 2.03 Å | 2.7 |
| 5 | C1-C2-C3-C4 -18°; N6-C7-C8-O9 0°; C7-C8-O9-H27 0°; C1-C2-C11-C12 -70°; C2 on C11 equatorial; N16 on C15 axial; C18 on C19 equatorial; hydrogen bond O9-H···N6 2.03 Å | 2.9 |

C[C@H](c1cnnc(CO)n1)[C@H]1CNC[C@@H]2NCC[C@@H]12:

| conformer | shape | energy above the lowest (kJ/mol) |
| --- | --- | --- |
| 1 | C1-C2-C3-C4 131°; N6-C7-C8-O9 4°; C7-C8-O9-H27 -5°; C1-C2-C11-C12 150°; C2 on C11 axial; N16 on C15 equatorial; C18 on C19 equatorial; hydrogen bond O9-H···N6 2.02 Å | 0.0 |
| 2 | C1-C2-C3-C4 128°; N6-C7-C8-O9 176°; C7-C8-O9-H27 7°; C1-C2-C11-C12 150°; C2 on C11 axial; N16 on C15 equatorial; C18 on C19 equatorial; hydrogen bond O9-H···N10 2.02 Å | 6.0 |
| 3 | C1-C2-C3-C4 135°; N6-C7-C8-O9 0°; C7-C8-O9-H27 -1°; C1-C2-C11-C12 91°; C2 on C11 axial; N16 on C15 equatorial; C18 on C19 equatorial; hydrogen bond O9-H···N6 2.01 Å | 6.4 |
| 4 | C1-C2-C3-C4 -49°; N6-C7-C8-O9 -164°; C7-C8-O9-H27 -22°; C1-C2-C11-C12 59°; C2 on C11 axial; N16 on C15 equatorial; C18 on C19 equatorial; hydrogen bond O9-H···N10 2.07 Å | 8.7 |
| 5 | C1-C2-C3-C4 -2°; N6-C7-C8-O9 2°; C7-C8-O9-H27 -2°; C1-C2-C11-C12 -70°; C2 on C11 axial; N16 on C15 equatorial; C18 on C19 equatorial; hydrogen bond O9-H···N6 2.03 Å | 14.5 |

C[C@H](c1cnnc(NN)n1)[C@]1(C(F)F)CCSC1:

| conformer | shape | energy above the lowest (kJ/mol) |
| --- | --- | --- |
| 1 | C1-C2-C3-C4 122°; N6-C7-N8-N9 161°; C7-N8-N9-H25 -37°; C1-C2-C11-C12 -59°; C2-C11-C12-F13 -176° | 0.0 |
| 2 | C1-C2-C3-C4 121°; N6-C7-N8-N9 162°; C7-N8-N9-H25 -37°; C1-C2-C11-C12 -63°; C2-C11-C12-F13 67° | 1.4 |
| 3 | C1-C2-C3-C4 120°; N6-C7-N8-N9 -166°; C7-N8-N9-H25 -80°; C1-C2-C11-C12 55°; C2-C11-C12-F13 173° | 2.4 |
| 4 | C1-C2-C3-C4 119°; N6-C7-N8-N9 -13°; C7-N8-N9-H25 -35°; C1-C2-C11-C12 -76°; C2-C11-C12-F13 -58° | 3.0 |
| 5 | C1-C2-C3-C4 122°; N6-C7-N8-N9 -12°; C7-N8-N9-H25 -35°; C1-C2-C11-C12 58°; C2-C11-C12-F13 -74° | 6.8 |

C[C@H](c1cnnc(S)c1)[C@H](O)N(N)/C=N/c1nnn[nH]1:

| conformer | shape | energy above the lowest (kJ/mol) |
| --- | --- | --- |
| 1 | C1-C2-C3-C4 132°; N6-C7-S8-H26 3°; C1-C2-C10-O11 -68°; C2-C10-O11-H29 -67°; C2-C10-N12-N13 61° | 0.0 |
| 2 | C1-C2-C3-C4 -60°; N6-C7-S8-H26 0°; C1-C2-C10-O11 -62°; C2-C10-O11-H29 -65°; C2-C10-N12-N13 62° | 6.2 |
| 3 | C1-C2-C3-C4 -32°; N6-C7-S8-H26 0°; C1-C2-C10-O11 -167°; C2-C10-O11-H29 -90°; C2-C10-N12-N13 90° | 7.2 |
| 4 | C1-C2-C3-C4 -30°; N6-C7-S8-H26 1°; C1-C2-C10-O11 -167°; C2-C10-O11-H29 -89°; C2-C10-N12-N13 89° | 7.3 |
| 5 | C1-C2-C3-C4 148°; N6-C7-S8-H26 7°; C1-C2-C10-O11 -172°; C2-C10-O11-H29 173°; C2-C10-N12-N13 -88° | 14.3 |

C[C@H](c1cnnc(S)c1)[C@H](O)N(N)/C=N\c1nnn[nH]1:

| conformer | shape | energy above the lowest (kJ/mol) |
| --- | --- | --- |
| 1 | C1-C2-C3-C4 -69°; N6-C7-S8-H26 0°; C1-C2-C10-O11 -67°; C2-C10-O11-H29 156°; C2-C10-N12-N13 52°; hydrogen bond O11-H···N17 1.92 Å | 0.0 |
| 2 | C1-C2-C3-C4 171°; N6-C7-S8-H26 0°; C1-C2-C10-O11 -176°; C2-C10-O11-H29 152°; C2-C10-N12-N13 61°; hydrogen bond O11-H···N17 1.91 Å | 10.4 |
| 3 | C1-C2-C3-C4 -59°; N6-C7-S8-H26 -1°; C1-C2-C10-O11 -58°; C2-C10-O11-H29 153°; C2-C10-N12-N13 67° | 13.2 |
| 4 | C1-C2-C3-C4 -54°; N6-C7-S8-H26 0°; C1-C2-C10-O11 58°; C2-C10-O11-H29 -93°; C2-C10-N12-N13 91°; hydrogen bond N13-H···N17 1.91 Å | 24.2 |

C[C@H](c1cnnc(S)c1)[C@@H](O)N(N)/C=N\c1nnn[nH]1:

| conformer | shape | energy above the lowest (kJ/mol) |
| --- | --- | --- |
| 1 | C1-C2-C3-C4 112°; N6-C7-S8-H26 -1°; C1-C2-C10-O11 70°; C2-C10-O11-H29 -153°; C2-C10-N12-N13 -58°; hydrogen bond O11-H···N17 1.87 Å | 0.0 |
| 2 | C1-C2-C3-C4 -45°; N6-C7-S8-H26 0°; C1-C2-C10-O11 58°; C2-C10-O11-H29 97°; C2-C10-N12-N13 -94°; hydrogen bond N13-H···N17 1.93 Å | 9.0 |
| 3 | C1-C2-C3-C4 143°; N6-C7-S8-H26 -179°; C1-C2-C10-O11 -176°; C2-C10-O11-H29 67°; C2-C10-N12-N13 -68°; hydrogen bond N13-H···N17 1.93 Å | 11.1 |
| 4 | C1-C2-C3-C4 -53°; N6-C7-S8-H26 0°; C1-C2-C10-O11 -63°; C2-C10-O11-H29 -143°; C2-C10-N12-N13 -85° | 15.7 |
| 5 | C1-C2-C3-C4 -58°; N6-C7-S8-H26 -1°; C1-C2-C10-O11 -168°; C2-C10-O11-H29 -156°; C2-C10-N12-N13 -63° | 17.1 |